Bond dissociation enthalpies of O=C(Oc1cnn[nH]1)C1CCC(OC(F)(F)F)CCO1, calculated (gas phase, 298.15 K, some bonds left out, ±0.7 kcal/mol)

bond: radicals formed | bond dissociation enthalpy (kcal/mol)
- C-F: O=C(Oc1cnn[nH]1)C1CCC(O[C](F)F)CCO1 + [F] | 128.3
- C-H: O=C(Oc1[c]nn[nH]1)C1CCC(OC(F)(F)F)CCO1 + [H] | 120.6
- C-O: [O]C1CCOC(C(=O)Oc2cnn[nH]2)CC1 + F[C](F)F | 105.6
- C-H: O=C(Oc1cnn[nH]1)C1CCC(OC(F)(F)F)[CH]CO1 + [H] | 101.5
- N-H: O=C(OC1=CN=N[N]1)C1CCC(OC(F)(F)F)CCO1 + [H] | 100.8
- C-H: O=C(Oc1cnn[nH]1)C1C[CH]C(OC(F)(F)F)CCO1 + [H] | 100.6
- C-O: O=C(Oc1cnn[nH]1)C1CC[CH]CCO1 + [O]C(F)(F)F | 99.0
- C-H: O=C(Oc1cnn[nH]1)C1CCC(OC(F)(F)F)C[CH]O1 + [H] | 98.8
- C-H: O=C(Oc1cnn[nH]1)C1CC[C](OC(F)(F)F)CCO1 + [H] | 98.4
- C-H: O=C(Oc1cnn[nH]1)C1[CH]CC(OC(F)(F)F)CCO1 + [H] | 97.8
- C-C: O=[C]Oc1cnn[nH]1 + FC(F)(F)OC1CC[CH]OCC1 | 89.1
- C-H: O=C(Oc1cnn[nH]1)[C]1CCC(OC(F)(F)F)CCO1 + [H] | 86.5
- C-O: O=[C]C1CCC(OC(F)(F)F)CCO1 + [O]c1cnn[nH]1 | 66.3